## Bond strengths (calculated, isolated molecules, 298.15 K, machine-learned potential, ±1.9 kJ/mol)

### C=CCC(O)CC=O

bond	radicals formed	bond dissociation enthalpy (kJ/mol)
C-C	[CH]=C + [CH2]C(O)CC=O	426
C-C	[CH2]C=C + O=CC[CH]O	303
C-O	C=CC[CH]CC=O + [OH]	410
C-C	C=CC[CH]O + [CH2]C=O	338
C-C	[CH2]C(O)CC=C + [CH]=O	358
C-H	[CH]=CCC(O)CC=O + [H]	467
C-H	C=[C]CC(O)CC=O + [H]	451
C-H	C=C[CH]C(O)CC=O + [H]	370
C-H	C=CC[C](O)CC=O + [H]	393
O-H	C=CCC([O])CC=O + [H]	452
C-H	C=CCC(O)[CH]C=O + [H]	388
C-H	C=CCC(O)C[C]=O + [H]	377

### C=CCC(O)CCC

bond	radicals formed	bond dissociation enthalpy (kJ/mol)
C-C	[CH]=C + [CH2]C(O)CCC	428
C-C	[CH2]C=C + CCC[CH]O	308
C-O	C=CC[CH]CCC + [OH]	407
C-C	C=CC[CH]O + [CH2]CC	362
C-C	[CH2]C(O)CC=C + [CH2]C	376
C-C	[CH2]CC(O)CC=C + [CH3]	375
C-H	[CH]=CCC(O)CCC + [H]	466
C-H	C=[C]CC(O)CCC + [H]	451
C-H	C=C[CH]C(O)CCC + [H]	366
C-H	C=CC[C](O)CCC + [H]	394
O-H	C=CCC([O])CCC + [H]	450
C-H	C=CCC(O)[CH]CC + [H]	420
C-H	C=CCC(O)C[CH]C + [H]	414
C-H	[CH2]CCC(O)CC=C + [H]	424